**Deprotonation enthalpies, calculated (isolated molecules, 298.15 K, from a machine-learned potential, ±0.5 kcal/mol)**

**CC(S)CCC(=O)O**

{"ion_formed": "CC(S)CCC(=O)[O-]", "atom": "O", "deprotonation_enthalpy_kcal_per_mol": 339.0}
{"ion_formed": "CC([S-])CCC(=O)O", "atom": "S", "deprotonation_enthalpy_kcal_per_mol": 347.9}
{"ion_formed": "CC(S)C[CH-]C(=O)O", "atom": "C", "deprotonation_enthalpy_kcal_per_mol": 361.4}

**CC(S)CCC(F)(F)F**

{"ion_formed": "CC([S-])CCC(F)(F)F", "atom": "S", "deprotonation_enthalpy_kcal_per_mol": 344.4}

**CC(S)CCC(N)=O**

{"ion_formed": "CC([S-])CCC(N)=O", "atom": "S", "deprotonation_enthalpy_kcal_per_mol": 339.9}
{"ion_formed": "CC(S)CCC([NH-])=O", "atom": "N", "deprotonation_enthalpy_kcal_per_mol": 355.0}
{"ion_formed": "CC(S)C[CH-]C(N)=O", "atom": "C", "deprotonation_enthalpy_kcal_per_mol": 366.1}

**CC(S)CCC1CC1**

{"ion_formed": "CC([S-])CCC1CC1", "atom": "S", "deprotonation_enthalpy_kcal_per_mol": 350.5}

**CC(S)CCCO**

{"ion_formed": "CC([S-])CCCO", "atom": "S", "deprotonation_enthalpy_kcal_per_mol": 342.2}
{"ion_formed": "CC(S)CCC[O-]", "atom": "O", "deprotonation_enthalpy_kcal_per_mol": 371.2}

**CC(S)CCCl**

{"ion_formed": "CC([S-])CCCl", "atom": "S", "deprotonation_enthalpy_kcal_per_mol": 345.9}